## Electron affinities of radicals (calculated, isolated molecules, 298.15 K, ±2 kJ/mol)

radical	anion	electron affinity (kJ/mol)
COc1ccc(C([O])C(O)C=O)cc1	COc1ccc(C([O-])C(O)C=O)cc1	304.7
COc1ccc(C(O)[C](O)C=O)cc1	COc1ccc(C(O)[C-](O)C=O)cc1	181.2
COc1ccc(C(O)C([O])C=O)cc1	COc1ccc(C(O)C([O-])C=O)cc1	285.8